Conformers, computed (gas phase, atoms numbered as in the SMILES, hydrogens last, ±0.1 kcal/mol):

C1CCN(CCc2nnsn2)[C@H]2CSCC[C@H]2C1

conformer	shape	energy above the lowest (kcal/mol)
1	C3-N4-C5-C6 -149°; N4-C5-C6-C7 52°; C5-C6-C7-N8 55°; N4 on C12 equatorial; C18 on C17 axial	0.00
2	C3-N4-C5-C6 153°; N4-C5-C6-C7 -61°; C5-C6-C7-N8 -54°; N4 on C12 equatorial; C18 on C17 axial	1.25
3	C3-N4-C5-C6 70°; N4-C5-C6-C7 79°; C5-C6-C7-N8 55°; N4 on C12 equatorial; C18 on C17 axial	1.39
4	C3-N4-C5-C6 -166°; N4-C5-C6-C7 50°; C5-C6-C7-N8 65°; N4 on C12 equatorial; C18 on C17 axial	1.88
5	C3-N4-C5-C6 156°; N4-C5-C6-C7 -50°; C5-C6-C7-N8 -64°; N4 on C12 equatorial; C18 on C17 axial	2.88

CS(=O)(=O)COC(=O)OCCCO

conformer	shape	energy above the lowest (kcal/mol)
1	C1-S2-C5-O6 -109°; S2-C5-O6-C7 72°; C5-O6-C7-O8 8°; O6-C7-O9-C10 165°; C7-O9-C10-C11 -120°; hydrogen bond O13-H···O3 2.01 Å	0.00
2	C1-S2-C5-O6 78°; S2-C5-O6-C7 -89°; C5-O6-C7-O8 -3°; O6-C7-O9-C10 -4°; C7-O9-C10-C11 -68°; hydrogen bond O13-H···O4 1.97 Å	1.49
3	C1-S2-C5-O6 110°; S2-C5-O6-C7 -72°; C5-O6-C7-O8 -6°; O6-C7-O9-C10 -173°; C7-O9-C10-C11 78°	1.88
4	C1-S2-C5-O6 -59°; S2-C5-O6-C7 -113°; C5-O6-C7-O8 -8°; O6-C7-O9-C10 -14°; C7-O9-C10-C11 -111°; hydrogen bond O13-H···O4 1.94 Å	2.01
5	C1-S2-C5-O6 -67°; S2-C5-O6-C7 -93°; C5-O6-C7-O8 -16°; O6-C7-O9-C10 -176°; C7-O9-C10-C11 75°	2.26

C[C@]1(/C=C/c2ccccc2)C[C@H](OC(F)(F)F)[C@]1(N)[N+](=O)[O-]

conformer	shape	energy above the lowest (kcal/mol)
1	C1-C2-C3-C4 6°; C3-C4-C5-C6 171°; C11-C12-O13-C14 175°; C12-O13-C14-F15 -61°; C12-C18-N19-H36 -80°	0.00
2	C1-C2-C3-C4 -117°; C3-C4-C5-C6 -165°; C11-C12-O13-C14 174°; C12-O13-C14-F15 -60°; C12-C18-N19-H36 -67°	0.47
3	C1-C2-C3-C4 -115°; C3-C4-C5-C6 21°; C11-C12-O13-C14 101°; C12-O13-C14-F15 -176°; C12-C18-N19-H36 -57°	1.45
4	C1-C2-C3-C4 -125°; C3-C4-C5-C6 2°; C11-C12-O13-C14 115°; C12-O13-C14-F15 63°; C12-C18-N19-H36 159°	1.67
5	C1-C2-C3-C4 49°; C3-C4-C5-C6 166°; C11-C12-O13-C14 101°; C12-O13-C14-F15 -176°; C12-C18-N19-H36 161°	1.92